Bonds broken and formed, computed (gas phase, 298.15 K, bond dissociation enthalpies in kJ/mol, from a machine-learned potential, ±2 kJ/mol):

CN(C)c1cnccc1CCNC(=O)c1nnsn1 + Br (hydrogen bromide) → CN(C)c1cnccc1CCBr + NC(=O)c1nnsn1; broken C-N in CN(C)c1cnccc1CCNC(=O)c1nnsn1 435.4, Br-H in Br (hydrogen bromide) 364.7; formed C-Br in CN(C)c1cnccc1CCBr 298.2, N-H in NC(=O)c1nnsn1 487.1; ΔH 800.1 - 785.3 = 14.8 kJ/mol

O=C(O)CC(F)(F)F + [H][H] (hydrogen) → O=CO (formic acid) + CC(F)(F)F; broken C-C in O=C(O)CC(F)(F)F 382.2, H-H in [H][H] (hydrogen) 435.4; formed C-H in O=CO (formic acid) 411.6, C-H in CC(F)(F)F 444.0; ΔH 817.6 - 855.6 = -38.0 kJ/mol